# Conformers of Cc1ccc(CN(C)/C=C/C2CCC2)cc1, computed (gas phase, atoms numbered as in the SMILES, hydrogens last, ±0.004 eV)

conformer	shape	energy above the lowest (eV)
1	C4-C5-C6-N7 70°; C5-C6-N7-C8 61°; C6-N7-C9-C10 145°; C9-C10-C11-C12 129°	0.000
2	C4-C5-C6-N7 -55°; C5-C6-N7-C8 -58°; C6-N7-C9-C10 -150°; C9-C10-C11-C12 -129°	0.003
3	C4-C5-C6-N7 27°; C5-C6-N7-C8 -151°; C6-N7-C9-C10 -10°; C9-C10-C11-C12 123°	0.032
4	C4-C5-C6-N7 -28°; C5-C6-N7-C8 151°; C6-N7-C9-C10 10°; C9-C10-C11-C12 -122°	0.032